## Computed tautomeric equilibria (isolated molecules, 298.15 K, ±0.6 kcal/mol)

tautomer A: tautomer B | ΔH (A to B) (kcal/mol) | ΔG (A to B) (kcal/mol)
O=C(C=CCCO)CC1CC1: OCC=CC=C(O)CC1CC1 | 8.6 | 7.4
O=C(C=CCCO)CC1CC1: OCCC=CC(O)=CC1CC1 | 6.4 | 5.9
O=C(C=CCCO)CC1CC1: OCC=CCC(O)=CC1CC1 | 11.2 | 10.3
O=C(C=CCCO)CC1CC1: O=C(CC=CCO)CC1CC1 | 2.2 | 2.3
O=C(C=CCCO)CCc1ccccc1: OCC=CCC(O)=CCc1ccccc1 | 13.7 | 13.7
O=C(C=CCCO)CCc1ccccc1: O=C(CC=CCO)CCc1ccccc1 | 2.9 | 3.3
O=C(C=CCCO)CCc1ccccc1: OCCC=CC(O)=CCc1ccccc1 | 9.7 | 9.3
O=C(C=CCCO)CCc1ccccc1: OCC=CC=C(O)CCc1ccccc1 | 9.6 | 8.5
O=C(C=CCCO)CO: O=C(CO)CC=CCO | 2.7 | 3.5
O=C(C=CCCO)CO: O=CC(O)CC=CCO | 6.7 | 6.7
O=C(C=CCCO)CO: OC=C(O)C=CCCO | 7.2 | 7.5
O=C(C=CCCO)CO: O=CC(O)C=CCCO | 5.9 | 6.1
O=C(C=CCCc1ccccc1)CC1CC1: OC(=CC1CC1)CC=CCc1ccccc1 | 11.1 | 11.1
O=C(C=CCCc1ccccc1)CC1CC1: OC(=CC=CCc1ccccc1)CC1CC1 | 7.7 | 7.8
O=C(C=CCCc1ccccc1)CC1CC1: OC(C=CCCc1ccccc1)=CC1CC1 | 7.5 | 7.7
O=C(C=CCCc1ccccc1)CC1CC1: O=C(CC=CCc1ccccc1)CC1CC1 | 2.3 | 2.1